## Proton affinities (calculated, isolated molecules, 298.15 K, from a machine-learned potential, ±2 kJ/mol)

### C#CCC(=O)Nc1cccc(N)c1

ion formed	atom	proton affinity (kJ/mol)
C#CCC(=[OH+])Nc1cccc(N)c1	O	898
C#CCC(=O)Nc1cccc([NH3+])c1	N	895

### C=C(C)C(=C)C=CCO

ion formed	atom	proton affinity (kJ/mol)
C=C(C)C(=C)C=CC[OH2+]	O	803

### O=C(O)c1cc(Cl)on1

ion formed	atom	proton affinity (kJ/mol)
O=C(O)c1cc(Cl)o[nH+]1	N	824
OC(=[OH+])c1cc(Cl)on1	O	789
O=C([OH2+])c1cc(Cl)on1	O	709

### CN(C)CNS(=O)(=O)CC(N)=O

ion formed	atom	proton affinity (kJ/mol)
C[NH+](C)CNS(=O)(=O)CC(N)=O	N	985

### C=Cc1ccc(Cl)nc1

ion formed	atom	proton affinity (kJ/mol)
C=Cc1ccc(Cl)[nH+]c1	N	911

### Cc1cc(CN)[nH]n1

ion formed	atom	proton affinity (kJ/mol)
Cc1cc(CN)[nH][nH+]1	N	951
Cc1cc(C[NH3+])[nH]n1	N	891

### CC(=O)Nc1ccncn1

ion formed	atom	proton affinity (kJ/mol)
CC(=O)Nc1cc[nH+]cn1	N	930
CC(=[OH+])Nc1ccncn1	O	849

### C=CCNS(=O)(=O)CBr

ion formed	atom	proton affinity (kJ/mol)
C=CCNS(=O)(=[OH+])CBr	O	795

### NC(Cl)C(=O)OCO

ion formed	atom	proton affinity (kJ/mol)
[NH3+]C(Cl)C(=O)OCO	N	848
NC(Cl)C(=[OH+])OCO	O	819

### COCN1CC1C1CO1

ion formed	atom	proton affinity (kJ/mol)
COC[NH+]1CC1C1CO1	N	948
C[OH+]CN1CC1C1CO1	O	864